Bonds broken and formed (computed, isolated molecules, 298.15 K, bond dissociation enthalpies in kJ/mol, ±3 kJ/mol):

COc1ccc2nc(C(=O)O)[nH]c2c1 + Br → O=C(O)Br + COc1ccc2nc[nH]c2c1; broken C-C in COc1ccc2nc(C(=O)O)[nH]c2c1 469.5, Br-H in Br 364.7; formed C-Br in O=C(O)Br 287.7, C-H in COc1ccc2nc[nH]c2c1 484.6; ΔH 834.2 - 772.3 = 61.9 kJ/mol